Acidities (computed, gas phase, 298.15 K, machine-learned potential, ±0.5 kcal/mol):

**CP(C)c1ccc(C2CO2)[nH]1**

ion formed	atom	deprotonation enthalpy (kcal/mol)
CP(C)c1ccc(C2CO2)[n-]1	N	348.6

**CS(=O)(=O)c1ccc(B(O)O)[nH]1**

ion formed	atom	deprotonation enthalpy (kcal/mol)
CS(=O)(=O)c1ccc(B(O)O)[n-]1	N	331.4
CS(=O)(=O)c1ccc(B([O-])O)[nH]1	O	342.9
[CH2-]S(=O)(=O)c1ccc(B(O)O)[nH]1	C	360.6

**CS(=O)(=O)c1ccc(C(F)(F)F)[nH]1**

ion formed	atom	deprotonation enthalpy (kcal/mol)
CS(=O)(=O)c1ccc(C(F)(F)F)[n-]1	N	324.3
[CH2-]S(=O)(=O)c1ccc(C(F)(F)F)[nH]1	C	355.1

**CS(=O)(=O)c1ccc(OC(F)(F)F)[nH]1**

ion formed	atom	deprotonation enthalpy (kcal/mol)
CS(=O)(=O)c1ccc(OC(F)(F)F)[n-]1	N	324.0
[CH2-]S(=O)(=O)c1ccc(OC(F)(F)F)[nH]1	C	357.9

**CS(=O)(=O)c1ccc([N+](=O)[O-])[nH]1**

ion formed	atom	deprotonation enthalpy (kcal/mol)
CS(=O)(=O)c1ccc([N+](=O)[O-])[n-]1	N	318.7
[CH2-]S(=O)(=O)c1ccc([N+](=O)[O-])[nH]1	C	348.7

**CS(=O)(=O)c1ccc[nH]1**

ion formed	atom	deprotonation enthalpy (kcal/mol)
CS(=O)(=O)c1ccc[n-]1	N	338.2
[CH2-]S(=O)(=O)c1ccc[nH]1	C	363.5